Computed bond lengths and angles (gas phase, atoms numbered as in the SMILES, hydrogens last)

**C1CC[C@@]23OCN[C@H]2NCCC[C@H]3C1**

bond     length (Å)
C1-C2    1.526
C2-C3    1.527
C3-C4    1.526
C4-O5    1.443
O5-C6    1.436
C6-N7    1.441
N7-C8    1.457
C8-N9    1.439
N9-C10   1.469
C10-C11  1.529
C11-C12  1.530
C12-C13  1.532
C13-C14  1.533
C14-C1   1.528
C8-C4    1.540
C13-C4   1.529

angle      value (degrees)
C2-C1-C14  111.0
C1-C2-C3   111.0
C2-C3-C4   110.3
C3-C4-O5   108.2
C3-C4-C8   114.2
C3-C4-C13  111.6
O5-C4-C8   101.7
O5-C4-C13  107.8
C8-C4-C13  112.7
C4-O5-C6   108.9
O5-C6-N7   108.1
C6-N7-C8   101.7
N7-C8-N9   109.7
N7-C8-C4   104.2

**FC(F)[C@@H](c1ncc(Cl)cn1)C(F)(F)CCc1ccccc1**

bond     length (Å)
F1-C2    1.356
C2-F3    1.354
C2-C4    1.531
C4-C5    1.507
C5:N6    1.332
N6:C7    1.331
C7:C8    1.385
C8-Cl9   1.720
C8:C10   1.387
C10:N11  1.328
C4-C12   1.526
C12-F13  1.379
C12-F14  1.361
C12-C15  1.511
C15-C16  1.531
C16-C17  1.509
C17:C18  1.397
C18:C19  1.389
C19:C20  1.393
C20:C21  1.388
C21:C22  1.392
N11:C5   1.335
C22:C17  1.393

angle       value (degrees)
F1-C2-F3    106.9
F1-C2-C4    109.6
F3-C2-C4    110.8
C2-C4-C5    110.6
C2-C4-C12   109.3
C5-C4-C12   116.2
C4-C5-N6    118.6
C4-C5-N11   115.0
N6-C5-N11   126.3
C5-N6-C7    116.6
N6-C7-C8    121.3
C7-C8-Cl9   121.2
C7-C8-C10   117.7
Cl9-C8-C10  121.1

**Br[C@@H](Cc1cccs1)c1cccs1**

bond     length (Å)
Br1-C2   1.969
C2-C3    1.531
C3-C4    1.496
C4:C5    1.367
C5:C6    1.422
C6:C7    1.365
C7:S8    1.712
C2-C9    1.484
C9:C10   1.367
C10:C11  1.422
C11:C12  1.364
C12:S13  1.713
S8:C4    1.722
S13:C9   1.721

angle       value (degrees)
Br1-C2-C3   108.1
Br1-C2-C9   110.9
C3-C2-C9    114.1
C2-C3-C4    110.9
C3-C4-C5    128.1
C3-C4-S8    121.0
C5-C4-S8    110.7
C4-C5-C6    113.0
C5-C6-C7    112.4
C6-C7-S8    111.5
C7-S8-C4    92.4
C2-C9-C10   126.4
C2-C9-S13   122.4
C10-C9-S13  111.1

**N#Cc1c(C(F)F)cc(S)c2cnncc12**

bond     length (Å)
N1#C2    1.158
C2-C3    1.432
C3:C4    1.379
C4-C5    1.502
C5-F6    1.357
C5-F7    1.357
C4:C8    1.406
C8:C9    1.377
C9-S10   1.753
C9:C11   1.424
C11:C12  1.419
C12:N13  1.309
N13:N14  1.363
N14:C15  1.309
C15:C16  1.419
C16:C3   1.420
C16:C11  1.400

angle       value (degrees)
N1-C2-C3    179.5
C2-C3-C4    121.4
C2-C3-C16   119.6
C4-C3-C16   119.1
C3-C4-C5    121.5
C3-C4-C8    120.8
C5-C4-C8    117.7
C4-C5-F6    109.4
C4-C5-F7    109.3
F6-C5-F7    106.8
C4-C8-C9    121.2
C8-C9-S10   122.8
C8-C9-C11   118.8
S10-C9-C11  118.4

**CS(=O)(=O)[C@@H]1C[C@@H](CC(=O)O)N[C@@H]1Cl**

bond      length (Å)
C1-S2     1.764
S2=O3     1.433
S2=O4     1.435
S2-C5     1.783
C5-C6     1.530
C6-C7     1.547
C7-C8     1.516
C8-C9     1.503
C9=O10    1.205
C9-O11    1.344
C7-N12    1.469
N12-C13   1.406
C13-Cl14  1.856
C13-C5    1.520

angle      value (degrees)
C1-S2-O3   108.5
C1-S2-O4   106.8
C1-S2-C5   109.2
O3-S2-O4   120.3
O3-S2-C5   106.8
O4-S2-C5   104.8
S2-C5-C6   118.0
S2-C5-C13  120.0
C6-C5-C13  103.2
C5-C6-C7   103.4
C6-C7-C8   113.1
C6-C7-N12  103.9
C8-C7-N12  110.4
C7-C8-C9   111.9

**COc1ccc(O)nc1**

bond   length (Å)
C1-O2  1.414
O2-C3  1.360
C3:C4  1.400
C4:C5  1.375
C5:C6  1.400
C6-O7  1.353
C6:N8  1.313
N8:C9  1.348
C9:C3  1.384

angle     value (degrees)
C1-O2-C3  116.3
O2-C3-C4  116.3
O2-C3-C9  125.3
C4-C3-C9  118.3
C3-C4-C5  119.4
C4-C5-C6  117.7
C5-C6-O7  118.2
C5-C6-N8  123.9
O7-C6-N8  118.0
C6-N8-C9  118.3
N8-C9-C3  122.5